Reaction enthalpies from bond strengths (computed, isolated molecules, 298.15 K, bond dissociation enthalpies in kcal/mol, ±0.6 kcal/mol)

CCNC(=O)c1cccc(C(=O)O)c1 + [H][H] → C + CNC(=O)c1cccc(C(=O)O)c1
Broken: C-C in CCNC(=O)c1cccc(C(=O)O)c1 83.3, H-H in [H][H] 104.1
Formed: C-H in C 104.7, C-H in CNC(=O)c1cccc(C(=O)O)c1 93.4
ΔH = 187.4 - 198.1 = -10.7 kcal/mol